## Electron affinities of radicals, calculated (gas phase, 298.15 K, ±1.8 kJ/mol)

radical                       anion                          electron affinity (kJ/mol)
[CH2]C(=O)OCC(=S)c1ccc(F)cc1  [CH2-]C(=O)OCC(=S)c1ccc(F)cc1  229
[CH2]C(=O)OC(C)=S             [CH2-]C(=O)OC(C)=S             269
CC(=S)B([O])O                 CC(=S)B([O-])O                 314
CC(=S)C([O])=O                CC(=S)C(=O)[O-]                366